Calculated electron affinities of radicals (gas phase, 298.15 K, ±0.02 eV)

radical	anion	electron affinity (eV)
CSc1ccc([S])nc1	CSc1ccc([S-])nc1	2.696
[N-]=[N+]=N[CH]C(=O)CC=O	[N-]=[N+]=N[CH-]C(=O)CC=O	2.297
[N-]=[N+]=NCC(=O)[CH]C=O	[N-]=[N+]=NCC(=O)[CH-]C=O	3.351